# Geometry (computed, gas phase, Å, at the energy minimum)

11
C2H5ClO2S
O 0.222 1.079 -1.012
H -0.471 -1.405 -0.980
H 0.270 -0.816 1.657
H 0.619 1.014 -1.886
C 0.628 -0.029 -0.294
C -0.120 -0.021 1.029
H -2.156 0.736 0.108
Cl 2.390 0.083 0.062
O 0.475 -1.201 -1.009
H 0.024 0.934 1.524
S -1.881 -0.374 0.802
SMILES: OC(O)(Cl)CS

16
C4H8F2OS
S 0.794 2.254 -1.242
F -1.156 -1.772 -1.466
O 1.246 -0.338 1.534
C -0.433 0.006 -0.100
H -0.410 2.527 -1.758
H -1.395 0.491 -0.281
F -1.620 -1.879 0.664
C -0.671 -1.483 -0.227
H 0.299 0.087 -2.136
H -0.743 0.019 2.024
C 0.577 0.457 -1.154
H 0.147 1.423 1.392
H 0.220 -2.085 -0.061
H 1.564 0.067 -0.910
H 1.565 -0.117 2.410
C 0.016 0.343 1.310
SMILES: OC[C@@H](CS)C(F)F

17
C6H7NO2S
H -0.757 0.418 2.228
C -1.036 0.006 1.262
C 2.258 -0.807 -0.258
O -2.210 1.020 -0.591
C 1.428 -0.724 -1.352
N 0.168 -0.421 -0.899
H -0.626 -0.200 -1.476
S 1.753 -0.989 -3.047
C 0.188 -0.278 0.457
C -2.025 0.925 0.596
H 2.005 0.283 -3.385
H -3.390 2.131 0.994
C 1.474 -0.519 0.888
H 1.804 -0.499 1.912
H -1.592 -0.915 1.465
O -2.747 1.614 1.496
H 3.307 -1.044 -0.292
SMILES: O=C(O)Cc1ccc(S)[nH]1

21
C8H10O3
H 2.377 -1.625 1.754
H -1.740 -0.448 2.534
C -0.666 0.938 -2.202
H -2.042 0.070 0.170
H -0.946 2.373 -3.739
C -1.109 -0.339 0.534
O 0.218 0.640 -1.230
H -0.407 -1.316 -1.218
H -0.406 3.044 -2.183
H 0.951 0.443 3.211
O 0.752 -0.443 3.524
C -0.296 2.220 -2.886
H 0.745 2.190 -3.198
C 1.256 -1.010 0.089
C -0.050 -0.582 -0.492
H 2.085 -1.084 -0.603
H 0.113 -2.191 2.806
C 0.319 -1.201 2.393
C 1.414 -1.305 1.377
O -1.624 0.257 -2.465
C -0.944 -0.629 1.824
SMILES: CC(=O)O[C@H]1C=C[C@@H](O)C=C1

29
C11H17N
C 0.829 -1.096 0.199
H -0.219 -0.483 -1.547
H -1.182 2.081 1.751
C 1.789 -2.605 1.833
H 4.226 -0.978 0.140
H 0.051 2.552 -2.014
H -0.266 0.602 2.088
C 0.680 -2.044 1.210
H 2.256 0.010 -0.962
C -0.582 0.994 -0.008
H -0.316 -2.347 1.508
H -1.572 2.773 -2.673
C 3.234 -1.278 0.446
H 0.381 1.507 -0.082
H -1.951 0.495 1.601
H -1.256 -1.050 -0.245
H -0.785 1.197 -2.801
C -0.362 -0.463 -0.464
C -0.919 2.075 -2.151
N -1.495 1.761 -0.859
H -3.258 0.955 -0.058
C -2.805 1.159 -1.026
H 3.934 -2.661 1.934
H -3.449 1.860 -1.555
H 1.653 -3.342 2.613
C -1.024 1.048 1.446
C 3.071 -2.224 1.453
C 2.121 -0.720 -0.173
H -2.782 0.223 -1.604
SMILES: C[C@@H](Cc1ccccc1)N(C)C

14
C5H5NO3
H -0.377 1.344 1.772
C -1.811 0.591 0.166
O -0.962 -2.515 -0.349
N 0.279 2.022 -0.113
H 1.564 -0.832 -1.021
O 0.313 1.811 -1.315
C -0.240 -1.564 -0.168
H 1.580 -2.573 -0.615
C 1.252 -1.588 -0.300
O 0.870 2.914 0.473
C -0.541 1.101 0.732
H -2.809 0.867 -0.116
H 1.706 -1.328 0.657
C -0.826 -0.250 0.195
SMILES: CC(=O)C1=C[C@@H]1[N+](=O)[O-]